# Tautomeric equilibria (calculated, isolated molecules, 298.15 K, machine-learned potential, ±3 kJ/mol)

| tautomer A | tautomer B | ΔH (A to B) (kJ/mol) | ΔG (A to B) (kJ/mol) |
| --- | --- | --- | --- |
| COC(O)=C(Cl)c1cc(NN)[nH]n1 | COC(=O)C(Cl)c1cc(NN)[nH]n1 | -60.1 | -62.0 |
| COC(O)=C(Cl)C1=NNC(=NN)C1 | COC(=O)C(Cl)c1cc(NN)[nH]n1 | -82.9 | -86.4 |
| COC(=O)C(Cl)=C1C=C(NN)NN1 | COC(=O)C(Cl)c1cc(NN)[nH]n1 | -62.6 | -66.6 |
| COC(=O)C(Cl)C1=NNC(=NN)C1 | COC(=O)C(Cl)c1cc(NN)[nH]n1 | -28.9 | -29.1 |
| COC(=O)C(F)(F)C#Cc1c[nH]c(=N)nn1 | COC(=O)C(F)(F)C#Cc1cnc(N)nn1 | -83.6 | -83.7 |
| COC(=O)C(F)(F)C#Cc1cnc(=N)[nH]n1 | COC(=O)C(F)(F)C#Cc1cnc(N)nn1 | -47.5 | -48.0 |
| COC1=NNC(C(N)=C(O)OC)=C(S)C1=CC(=O)O | COC(=O)C(N)c1nnc(OC)c(CC(=O)O)c1S | -144.0 | -145.3 |
| COC(=O)C(N)c1nnc(OC)c(C=C(O)O)c1S | COC(=O)C(N)c1nnc(OC)c(CC(=O)O)c1S | -71.4 | -74.1 |
| COC(=O)C(=N)C1NN=C(OC)C(CC(=O)O)C1=S | COC(=O)C(N)c1nnc(OC)c(CC(=O)O)c1S | -101.7 | -102.5 |
| COC(O)=C(N)C1N=NC(OC)=C(CC(=O)O)C1=S | COC(=O)C(N)c1nnc(OC)c(CC(=O)O)c1S | -204.3 | -203.9 |
| COC(O)C(=O)Cc1ccc(N(C)C)cc1 | COC(=O)C(O)Cc1ccc(N(C)C)cc1 | -60.5 | -60.6 |
| COC(O)=C(O)Cc1ccc(N(C)C)cc1 | COC(=O)C(O)Cc1ccc(N(C)C)cc1 | -113.3 | -112.3 |
| COC(O)C(O)=Cc1ccc(N(C)C)cc1 | COC(=O)C(O)Cc1ccc(N(C)C)cc1 | -89.8 | -88.8 |
| C=C1C=NC(C(OC2CCCC2(NN)C(=O)O)=C(O)OC)=CN1 | COC(=O)C(OC1CCCC1(NN)C(=O)O)c1cnc(C)cn1 | -182.8 | -184.9 |
| C=C1C=NC(C(OC2CCCC2(NN)C(=O)O)C(=O)OC)=CN1 | COC(=O)C(OC1CCCC1(NN)C(=O)O)c1cnc(C)cn1 | -117.8 | -113.4 |
| COC(=O)C(OC1CCCC1(NN)C(=O)O)=C1C=NC(C)=CN1 | COC(=O)C(OC1CCCC1(NN)C(=O)O)c1cnc(C)cn1 | -51.5 | -54.2 |
| COC(O)=C(OC1CCCC1(NN)C(=O)O)c1cnc(C)cn1 | COC(=O)C(OC1CCCC1(NN)C(=O)O)c1cnc(C)cn1 | -77.0 | -77.9 |